Electron affinities of radicals, calculated (isolated molecules, 298.15 K, ±0.5 kcal/mol)

{"radical": "O=C[C]1CCOCC1", "anion": "O=C[C-]1CCOCC1", "electron_affinity_kcal_per_mol": 40.5}